## Electron affinities of radicals, calculated (gas phase, 298.15 K, machine-learned potential, ±0.6 kcal/mol)

{"radical": "[CH2]C(=O)Nc1ccc2ccc(CC)cc2n1", "anion": "[CH2-]C(=O)Nc1ccc2ccc(CC)cc2n1", "electron_affinity_kcal_per_mol": 50.1}
{"radical": "[CH2]C(=O)Oc1ccc2ccc(CC)cc2n1", "anion": "[CH2-]C(=O)Oc1ccc2ccc(CC)cc2n1", "electron_affinity_kcal_per_mol": 54.9}
{"radical": "CCc1ccc2ccc([O])nc2c1", "anion": "CCc1ccc2ccc([O-])nc2c1", "electron_affinity_kcal_per_mol": 67.3}
{"radical": "CCc1ccc2ccc([N]C(C)=O)nc2c1", "anion": "CCc1ccc2ccc([N-]C(C)=O)nc2c1", "electron_affinity_kcal_per_mol": 69.9}